# Geometry, calculated (isolated molecules, Å, at the energy minimum)

## CC(=O)C/C=N\Cc1ccc(Cl)cc1, C11H12ClNO

26
CC(=O)C/C=N\Cc1ccc(Cl)cc1 C11H12ClNO
C 0.130 -2.377 0.373
C 0.277 -1.571 1.634
O -0.661 -1.325 2.358
C 1.673 -1.062 1.969
C 2.381 -0.411 0.800
N 2.076 0.679 0.221
C 0.906 1.425 0.673
C -0.210 1.272 -0.333
C 0.040 1.455 -1.694
C -0.975 1.307 -2.628
C -2.253 0.974 -2.194
Cl -3.523 0.781 -3.356
C -2.526 0.789 -0.847
C -1.496 0.938 0.078
H 0.192 -1.700 -0.481
H 0.938 -3.103 0.276
H -0.834 -2.875 0.364
H 1.583 -0.382 2.815
H 2.262 -1.923 2.291
H 3.242 -0.938 0.396
H 0.543 1.127 1.660
H 1.204 2.473 0.730
H 1.040 1.703 -2.021
H -0.786 1.447 -3.682
H -3.523 0.525 -0.529
H -1.700 0.771 1.128

Rotational constants (GHz): 1.162, 0.335, 0.297

## CC(=O)CC/N=C/CCl, C6H10ClNO

19
CC(=O)CC/N=C/CCl C6H10ClNO
C -2.167 -1.587 1.285
C -1.404 -0.857 0.213
O -1.765 0.219 -0.212
C -0.167 -1.551 -0.320
C 0.709 -0.643 -1.162
N 1.359 0.333 -0.302
C 1.083 1.551 -0.513
C 1.671 2.612 0.354
Cl 2.525 3.815 -0.657
H -2.447 -2.581 0.934
H -3.056 -1.027 1.558
H -1.530 -1.723 2.159
H -0.505 -2.409 -0.907
H 0.403 -1.954 0.519
H 0.111 -0.167 -1.945
H 1.491 -1.240 -1.632
H 0.409 1.875 -1.309
H 2.384 2.182 1.048
H 0.895 3.155 0.889

Rotational constants (GHz): 3.394, 0.504, 0.471